## Bond lengths and angles (calculated, gas phase, atoms numbered as in the SMILES, hydrogens last)

### CC(=O)C/C=N/COc1ccccc1

| bond | length (Å) |
| --- | --- |
| C1-C2 | 1.505 |
| C2=O3 | 1.210 |
| C2-C4 | 1.520 |
| C4-C5 | 1.493 |
| C5=N6 | 1.267 |
| N6-C7 | 1.441 |
| C7-O8 | 1.414 |
| O8-C9 | 1.371 |
| C9:C10 | 1.394 |
| C10:C11 | 1.386 |
| C11:C12 | 1.393 |
| C12:C13 | 1.387 |
| C13:C14 | 1.394 |
| C14:C9 | 1.391 |

| angle | value (degrees) |
| --- | --- |
| C1-C2-O3 | 122.4 |
| C1-C2-C4 | 116.1 |
| O3-C2-C4 | 121.5 |
| C2-C4-C5 | 111.8 |
| C4-C5-N6 | 120.2 |
| C5-N6-C7 | 119.2 |
| N6-C7-O8 | 117.3 |
| C7-O8-C9 | 117.9 |
| O8-C9-C10 | 115.6 |
| O8-C9-C14 | 124.0 |
| C10-C9-C14 | 120.4 |
| C9-C10-C11 | 119.8 |
| C10-C11-C12 | 120.4 |
| C11-C12-C13 | 119.3 |

### CC(C)(C)c1cccc(C(N)=O)c1/C=N/O

| bond | length (Å) |
| --- | --- |
| C1-C2 | 1.535 |
| C2-C3 | 1.535 |
| C2-C4 | 1.532 |
| C2-C5 | 1.535 |
| C5:C6 | 1.400 |
| C6:C7 | 1.387 |
| C7:C8 | 1.385 |
| C8:C9 | 1.391 |
| C9-C10 | 1.499 |
| C10-N11 | 1.364 |
| C10=O12 | 1.216 |
| C9:C13 | 1.403 |
| C13-C14 | 1.486 |
| C14=N15 | 1.273 |
| N15-O16 | 1.406 |
| C13:C5 | 1.409 |

| angle | value (degrees) |
| --- | --- |
| C1-C2-C3 | 109.7 |
| C1-C2-C4 | 106.7 |
| C1-C2-C5 | 112.1 |
| C3-C2-C4 | 107.7 |
| C3-C2-C5 | 109.2 |
| C4-C2-C5 | 111.5 |
| C2-C5-C6 | 119.6 |
| C2-C5-C13 | 123.2 |
| C6-C5-C13 | 117.2 |
| C5-C6-C7 | 122.5 |
| C6-C7-C8 | 119.9 |
| C7-C8-C9 | 119.2 |
| C8-C9-C10 | 119.5 |
| C8-C9-C13 | 121.0 |

### CC(=O)OC/C=C/c1cccc(Br)c1

| bond | length (Å) |
| --- | --- |
| C1-C2 | 1.499 |
| C2=O3 | 1.205 |
| C2-O4 | 1.346 |
| O4-C5 | 1.444 |
| C5-C6 | 1.491 |
| C6=C7 | 1.337 |
| C7-C8 | 1.468 |
| C8:C9 | 1.399 |
| C9:C10 | 1.386 |
| C10:C11 | 1.393 |
| C11:C12 | 1.386 |
| C12-Br13 | 1.889 |
| C12:C14 | 1.388 |
| C14:C8 | 1.397 |

| angle | value (degrees) |
| --- | --- |
| C1-C2-O3 | 125.5 |
| C1-C2-O4 | 110.9 |
| O3-C2-O4 | 123.5 |
| C2-O4-C5 | 115.2 |
| O4-C5-C6 | 111.4 |
| C5-C6-C7 | 122.2 |
| C6-C7-C8 | 126.5 |
| C7-C8-C9 | 123.0 |
| C7-C8-C14 | 118.3 |
| C9-C8-C14 | 118.7 |
| C8-C9-C10 | 120.5 |
| C9-C10-C11 | 120.8 |
| C10-C11-C12 | 118.4 |
| C11-C12-Br13 | 119.4 |

### CC(=O)OC/C=C\c1cccc(Br)c1

| bond | length (Å) |
| --- | --- |
| C1-C2 | 1.499 |
| C2=O3 | 1.204 |
| C2-O4 | 1.347 |
| O4-C5 | 1.447 |
| C5-C6 | 1.495 |
| C6=C7 | 1.340 |
| C7-C8 | 1.471 |
| C8:C9 | 1.399 |
| C9:C10 | 1.388 |
| C10:C11 | 1.391 |
| C11:C12 | 1.387 |
| C12-Br13 | 1.890 |
| C12:C14 | 1.388 |
| C14:C8 | 1.399 |

| angle | value (degrees) |
| --- | --- |
| C1-C2-O3 | 125.6 |
| C1-C2-O4 | 111.0 |
| O3-C2-O4 | 123.4 |
| C2-O4-C5 | 115.0 |
| O4-C5-C6 | 112.4 |
| C5-C6-C7 | 125.4 |
| C6-C7-C8 | 127.7 |
| C7-C8-C9 | 118.8 |
| C7-C8-C14 | 122.3 |
| C9-C8-C14 | 118.8 |
| C8-C9-C10 | 120.9 |
| C9-C10-C11 | 120.4 |
| C10-C11-C12 | 118.5 |
| C11-C12-Br13 | 119.2 |